Conformers (computed, isolated molecules, atoms numbered as in the SMILES, hydrogens last, ±0.1 kcal/mol):

CC(C)[C@@H]1C=C[C@@H](CC#N)C=C1

conformer,shape,ΔE (kcal/mol)
1,C1-C2-C4-C5 -170°; C6-C7-C8-C9 -61°,0.00
2,C1-C2-C4-C5 59°; C6-C7-C8-C9 -61°,0.00
3,C1-C2-C4-C5 66°; C6-C7-C8-C9 62°,0.42
4,C1-C2-C4-C5 -56°; C6-C7-C8-C9 -176°,0.95
5,C1-C2-C4-C5 -178°; C6-C7-C8-C9 62°,1.55

CC(C)[C@@H]1C=C[C@@H](Cl)C=C1

conformer,shape,ΔE (kcal/mol)
1,C1-C2-C4-C5 -65°,0.00
2,C1-C2-C4-C5 -56°,1.03

CC(C)[C@@H]1C=C[C@H]([S@](C)=O)C=C1

conformer,shape,ΔE (kcal/mol)
1,C1-C2-C4-C5 -64°; C6-C7-S8-C9 -69°,0.00
2,C1-C2-C4-C5 -55°; C6-C7-S8-C9 -69°,0.68
3,C1-C2-C4-C5 -170°; C6-C7-S8-C9 172°,0.74
4,C1-C2-C4-C5 60°; C6-C7-S8-C9 172°,0.78
5,C1-C2-C4-C5 -57°; C6-C7-S8-C9 174°,1.23

CC(C)[C@@H]1C=C[C@@H]([S@](C)=O)C=C1

conformer,shape,ΔE (kcal/mol)
1,C1-C2-C4-C5 -65°; C6-C7-S8-C9 57°,0.00
2,C1-C2-C4-C5 -178°; C6-C7-S8-C9 58°,1.06
3,C1-C2-C4-C5 66°; C6-C7-S8-C9 -63°,1.32
4,C1-C2-C4-C5 -68°; C6-C7-S8-C9 180°,1.99
5,C1-C2-C4-C5 180°; C6-C7-S8-C9 -66°,2.60

CC(C)[C@@H]1C=C[C@H]([Si](C)(C)C)C=C1

conformer,shape,ΔE (kcal/mol)
1,C1-C2-C4-C5 -179°; C6-C7-Si8-C9 177°,0.00
2,C1-C2-C4-C5 -64°; C6-C7-Si8-C9 57°,0.24

CC(C)[C@@H]1C=C[C@H](c2ccc(Cl)cc2)C=C1

conformer,shape,ΔE (kcal/mol)
1,C1-C2-C4-C5 -170°; C6-C7-C8-C9 -65°,0.00
2,C1-C2-C4-C5 -56°; C6-C7-C8-C9 -63°,1.06